Conformers (computed, isolated molecules, atoms numbered as in the SMILES, hydrogens last, ±0.1 kcal/mol)

O=Cc1cc(C=O)c2cnc(/C=C\N3CCCCCC3)cc2n1:

conformer: shape, energy above the lowest (kcal/mol)
1: O1-C2-C3-C4 0°; C4-C5-C6-O7 178°; N10-C11-C12-C13 25°; C12-C13-N14-C15 171°, 0.00
2: O1-C2-C3-C4 0°; C4-C5-C6-O7 -178°; N10-C11-C12-C13 -24°; C12-C13-N14-C15 -177°, 0.48
3: O1-C2-C3-C4 0°; C4-C5-C6-O7 178°; N10-C11-C12-C13 161°; C12-C13-N14-C15 168°, 1.72
4: O1-C2-C3-C4 0°; C4-C5-C6-O7 178°; N10-C11-C12-C13 151°; C12-C13-N14-C15 -32°, 2.00

CN(/C=C/C(C)(C)C)Cc1ccc(Cl)cc1:

1: C1-N2-C3-C4 -8°; C3-C4-C5-C6 118°; C1-N2-C9-C10 68°; N2-C9-C10-C11 -138°, 0.00
2: C1-N2-C3-C4 7°; C3-C4-C5-C6 4°; C1-N2-C9-C10 59°; N2-C9-C10-C11 57°, 0.19
3: C1-N2-C3-C4 7°; C3-C4-C5-C6 3°; C1-N2-C9-C10 61°; N2-C9-C10-C11 -146°, 0.28
4: C1-N2-C3-C4 -144°; C3-C4-C5-C6 -7°; C1-N2-C9-C10 -153°; N2-C9-C10-C11 27°, 0.46

CN(/C=C\C(C)(C)C)Cc1ccc(Cl)cc1:

1: C1-N2-C3-C4 154°; C3-C4-C5-C6 109°; C1-N2-C9-C10 -67°; N2-C9-C10-C11 147°, 0.00
2: C1-N2-C3-C4 -81°; C3-C4-C5-C6 102°; C1-N2-C9-C10 170°; N2-C9-C10-C11 -48°, 0.09
3: C1-N2-C3-C4 88°; C3-C4-C5-C6 140°; C1-N2-C9-C10 -169°; N2-C9-C10-C11 -119°, 0.10
4: C1-N2-C3-C4 85°; C3-C4-C5-C6 20°; C1-N2-C9-C10 -67°; N2-C9-C10-C11 -52°, 0.23

COc1cc(S)cc(C(C)C)c1:

1: C1-O2-C3-C4 0°; C4-C5-S6-H17 -179°; C7-C8-C9-C10 -60°, 0.00
2: C1-O2-C3-C4 180°; C4-C5-S6-H17 0°; C7-C8-C9-C10 118°, 0.00
3: C1-O2-C3-C4 0°; C4-C5-S6-H17 180°; C7-C8-C9-C10 119°, 0.05
4: C1-O2-C3-C4 -180°; C4-C5-S6-H17 179°; C7-C8-C9-C10 117°, 0.08
5: C1-O2-C3-C4 179°; C4-C5-S6-H17 1°; C7-C8-C9-C10 -61°, 0.19

C=CO[C@@H](N)/C=C/CC:

1: C1-C2-O3-C4 3°; C2-O3-C4-N5 73°; O3-C4-N5-H14 -59°; O3-C4-C6-C7 -142°; C6-C7-C8-C9 120°, 0.00
2: C1-C2-O3-C4 10°; C2-O3-C4-N5 155°; O3-C4-N5-H14 -55°; O3-C4-C6-C7 -5°; C6-C7-C8-C9 118°, 0.10
3: C1-C2-O3-C4 2°; C2-O3-C4-N5 74°; O3-C4-N5-H14 65°; O3-C4-C6-C7 120°; C6-C7-C8-C9 1°, 0.89
4: C1-C2-O3-C4 2°; C2-O3-C4-N5 74°; O3-C4-N5-H14 -54°; O3-C4-C6-C7 120°; C6-C7-C8-C9 -118°, 0.90
5: C1-C2-O3-C4 -159°; C2-O3-C4-N5 74°; O3-C4-N5-H14 60°; O3-C4-C6-C7 2°; C6-C7-C8-C9 -1°, 1.21

C=CO[C@@H](N)/C=C\CC:

1: C1-C2-O3-C4 2°; C2-O3-C4-N5 73°; O3-C4-N5-H14 -52°; O3-C4-C6-C7 168°; C6-C7-C8-C9 111°, 0.00
2: C1-C2-O3-C4 1°; C2-O3-C4-N5 74°; O3-C4-N5-H14 69°; O3-C4-C6-C7 160°; C6-C7-C8-C9 -113°, 0.31
3: C1-C2-O3-C4 3°; C2-O3-C4-N5 160°; O3-C4-N5-H14 -52°; O3-C4-C6-C7 134°; C6-C7-C8-C9 -127°, 0.39
4: C1-C2-O3-C4 170°; C2-O3-C4-N5 167°; O3-C4-N5-H14 69°; O3-C4-C6-C7 163°; C6-C7-C8-C9 112°, 1.51